A distorted molecule: calculated forces (kcal/mol/Å, ±0.2) and positions (Å); atoms in the order of the SMILES, hydrogens last

# CC(=O)N/C=C/C=N/[N+](=O)[O-]

Energy above the relaxed shape: 6.6 kcal/mol

C1: force (46.9, 18.0, 13.5); at (1.117, 2.267, 2.865)
C2: force (-13.7, 7.4, -9.7); at (0.499, 1.993, 1.566)
O3: force (-1.4, 7.0, -7.5); at (-0.002, 2.839, 0.867)
N4: force (-24.0, -24.3, -57.1); at (0.510, 0.678, 1.205)
C5: force (1.2, 23.3, 0.4); at (-0.031, 0.203, -0.003)
C6: force (16.9, 21.8, 46.5); at (-0.077, -1.076, -0.433)
C7: force (-1.6, 20.3, -12.5); at (-0.652, -1.388, -1.674)
N8: force (-15.4, -33.9, -21.0); at (-0.664, -2.605, -2.015)
N9: force (-0.6, 9.3, -30.4); at (-1.295, -2.784, -3.317)
O10: force (-0.6, 13.5, 22.9); at (-1.984, -1.920, -3.845)
O11: force (11.2, -24.1, 11.7); at (-1.044, -3.818, -3.875)
H12: force (-1.5, 0.7, 0.5); at (0.754, 3.211, 3.252)
H13: force (-27.5, -1.7, 0.7); at (2.240, 2.364, 2.742)
H14: force (-4.6, -10.4, 9.8); at (0.965, 1.484, 3.577)
H15: force (15.4, -19.5, 26.3); at (0.851, -0.011, 1.806)
H16: force (3.3, -0.1, 7.4); at (-0.433, 0.986, -0.645)
H17: force (-0.8, -6.7, -5.0); at (0.310, -1.853, 0.210)
H18: force (-3.2, -0.7, 3.4); at (-1.021, -0.608, -2.338)